**Enthalpies of isomers, calculated (isolated molecules, 298.15 K)**

**C9H17BN2O9S (±0.014 eV)**

isomer: ΔH relative to the lowest isomer listed (eV)
- COC(=O)OB(O)[C@@H]1OCN[C@]1(C)S(=O)(=O)[C@@H](/C=N\O)OC: 0.000
- COC(=O)OB(O)[C@@H]1OCN[C@]1(C)S(=O)(=O)[C@H](/C=N/O)OC: 0.002
- COC(=O)OB(O)[C@@H]1OCN[C@@]1(C)S(=O)(=O)[C@H](/C=N\O)OC: 0.035
- COC(=O)OB(O)[C@@H]1OCN[C@@]1(C)S(=O)(=O)[C@@H](/C=N\O)OC: 0.099

**C12H11F3O (±0.03 eV)**

- C=C[C@@H](O)/C=C/c1ccc(C(F)(F)F)cc1: 0.000
- C=COC/C=C/c1ccc(C(F)(F)F)cc1: 0.277
- C=CO[C@@H](/C=C/c1ccccc1)C(F)(F)F: 0.299
- C=CCO/C=C\c1ccc(C(F)(F)F)cc1: 0.320

**C7H13NOS (±0.02 eV)**

- NC(=O)[C@@H]1CCCC[C@H]1S: 0.000
- CC(=O)N[C@@H]1CC[C@H](S)C1: 0.374
- CS[C@@H]1CCN(C)C(=O)C1: 0.648
- O=C(CC1CCC1)NCS: 1.337
- C1C[C@@H]2CSCOC[C@@H]2N1: 1.714
- C1CC[C@@H]2NSC[C@@H]2OC1: 1.748
- CN[C@@]12OCCC[C@@H]1CS2: 1.791
- CN(CC1CC1)C(=O)CS: 1.796
- C=CCCC(=S)OCCN: 2.099
- C[S@@](=O)CC(=N)C1CCC1: 2.721
- C=C[C@@H](S)N/C=C\COC: 2.941
- C[S@@](=O)/C=N/CC1CCC1: 3.289

**C9H6ClN3S (±0.01 eV)**

- Clc1nccnc1/N=C/c1ccsc1: 0.000
- Clc1nccnc1/N=C\c1ccsc1: 0.199